Computed geometry (isolated molecules, Å, at the energy minimum):

15
C5H7NOS
N 2.2388 -2.0864 1.6301
C -1.0236 0.1365 -0.8934
C 1.1275 0.6346 -0.3044
H -1.9110 2.2841 -1.3288
C 0.5591 -0.2424 0.8421
S -1.9354 1.5659 -0.2013
C -0.7267 -0.8403 0.2362
H 0.3157 0.3855 1.6967
H 2.1126 0.3170 -0.6321
H -1.5289 -0.9319 0.9635
H -0.5210 -1.8188 -0.1923
O 0.2373 0.4772 -1.4035
H 1.1593 1.6784 0.0060
H -1.5988 -0.2903 -1.7080
C 1.4950 -1.2690 1.2891
SMILES: N#C[C@H]1CO[C@H](S)C1

15
C5H7NOS
H 1.3920 -0.0518 1.0901
S 1.3478 -1.4673 -1.5925
H -1.8482 -0.2151 -0.9364
H 1.0318 1.6836 1.2985
O 0.9625 1.0294 -0.6282
H -0.8677 -1.4890 -0.2168
H -1.3033 1.3294 0.7661
N -1.3432 -0.8510 3.0266
C 0.7724 0.7830 0.7518
H 2.2378 -0.8516 -2.3786
C -1.0751 -0.2875 2.0531
C -0.7131 0.4164 0.8284
C 0.2978 -0.0035 -1.3244
H 0.0093 0.4016 -2.2884
C -0.9007 -0.4263 -0.4493
SMILES: N#C[C@H]1CO[C@@H](S)C1

28
C9H14BrNO3
H 1.8468 -0.0605 -0.9827
H -0.1611 -0.9334 2.1721
H -3.5599 2.0245 1.4468
H 3.0745 2.0671 -1.2826
C 0.8815 1.9197 -0.9326
H -1.0301 -3.5162 -2.1680
H 0.4008 -3.9304 -1.1575
C 0.0319 -0.6332 1.1435
C -0.1548 -3.1452 -1.6525
C 2.3208 2.0326 -0.5117
H 0.1481 2.4393 -0.3323
H -2.6967 1.9608 -0.1100
Br 1.0396 -2.4991 -3.0905
O 1.2680 -2.5971 0.6387
H 0.6614 1.8799 -1.9884
N -0.4846 -2.1332 -0.7279
H -3.6753 0.5906 0.3972
C 0.3351 -1.8828 0.3365
O -1.1547 -0.0235 0.6057
H 2.5393 2.6223 0.3667
H 2.0622 -0.2044 1.5525
C 1.5793 0.7439 -0.3081
C 1.2232 0.3172 1.0904
C -3.0242 1.3860 0.7543
C -1.8317 0.7954 1.4427
O -1.4963 1.0052 2.5769
H -1.1355 -1.4122 -0.9869
H 0.9923 1.1865 1.7076
SMILES: CC(=O)O[C@H](CC1CC1)C(=O)NCBr

24
C7H14O2S
H -0.9384 2.4981 -1.8136
H 1.9124 -0.3518 2.7023
S -2.3742 -0.1289 2.0419
H -2.8843 0.8169 1.2467
O 0.3887 -0.8936 -0.8365
H -0.8535 -2.4128 -1.5388
H -1.0793 -0.8226 -2.3059
C 1.6882 -0.4604 1.6524
C -0.3582 -0.1154 0.0745
H -2.1295 -1.3339 -0.0092
H -0.9555 -1.8188 1.2225
H 0.1787 1.1427 1.7541
H 0.3011 2.4706 -0.5404
C 2.0708 0.6525 0.7187
H 1.7518 -1.4640 1.2603
H 2.3824 0.3687 -0.2737
C -1.4358 -0.9676 0.7431
H 0.4427 1.3845 -1.9378
C 0.6293 0.4340 1.0755
O -1.0670 0.9038 -0.5933
C -0.3471 -1.5089 -1.8807
H 2.5561 1.5233 1.1331
C -0.2577 1.8642 -1.2529
H 0.3783 -1.7808 -2.6423
SMILES: COC(CS)(OC)C1CC1

35
C12H12F3N3O5
C 0.5047 2.0252 -0.0474
C 1.9764 2.3578 0.2281
C 0.4110 -2.4170 -2.0118
H 0.0833 -4.3292 -2.9218
C -0.8249 -3.4846 0.2106
H -0.7227 0.3969 0.3289
H 1.4059 5.3709 1.5296
N 0.2069 0.6294 0.0150
N 2.2048 3.7662 0.4965
C 0.2394 -1.6367 -0.8698
O -0.9950 2.1675 -1.8465
O -1.3806 -4.0497 1.3630
F -3.0718 -2.6142 1.5817
H -0.4878 -1.6153 1.1754
N 0.0843 2.5567 -1.4335
C -0.3830 2.7412 0.9777
H 0.9072 -1.9797 -2.8655
H -0.2092 2.2443 1.9415
H 1.4320 3.8146 2.4073
H 2.2471 1.7792 1.1147
C 0.7538 -0.2362 -0.9097
C -0.6713 -4.2721 -0.9176
O 0.8199 3.3381 -2.0057
H -1.4303 2.6325 0.6970
H 2.1527 4.2824 -0.3709
C -2.7135 -3.8983 1.5054
H -1.0291 -5.2907 -0.9093
F -3.0696 -4.4997 2.6221
C -0.0473 -3.7268 -2.0351
O 1.6028 0.1214 -1.6996
F -3.3959 -4.4328 0.4942
C -0.3774 -2.1752 0.2582
C 1.2747 4.2982 1.4370
H 2.5969 2.0299 -0.5981
O -0.0945 4.1060 1.0583
SMILES: O=C(N[C@]1([N+](=O)[O-])CNCOC1)c1cccc(OC(F)(F)F)c1